A molecule relaxed and distorted: calculated positions (Å); atoms in the order of the SMILES, hydrogens last

C=C[C@@H]([SiH3])OC(=O)Cc1cccs1:

Relaxed:
Positions:
C1 -1.25 0.74 -1.47
C2 -0.25 1.58 -1.74
C3 0.93 1.83 -0.86
Si4 0.82 3.51 0.01
O5 1.02 0.85 0.20
C6 1.64 -0.31 -0.13
O7 2.20 -0.51 -1.17
C8 1.51 -1.31 1.00
C9 0.10 -1.81 1.09
C10 -0.47 -2.80 0.35
C11 -1.85 -2.98 0.64
C12 -2.30 -2.12 1.60
S13 -1.05 -1.09 2.15
H14 -2.07 0.63 -2.17
H15 -1.26 0.14 -0.57
H16 -0.26 2.17 -2.65
H17 1.85 1.78 -1.46
H18 0.66 4.55 -1.02
H19 -0.34 3.50 0.92
H20 2.06 3.75 0.77
H21 1.82 -0.83 1.93
H22 2.19 -2.13 0.78
H23 0.08 -3.38 -0.38
H24 -2.48 -3.72 0.17
H25 -3.29 -2.04 2.02

1.21 eV higher:
Positions:
C1 -1.28 0.79 -1.47
C2 -0.25 1.57 -1.74
C3 0.95 1.79 -0.82
Si4 0.81 3.52 0.08
O5 1.06 0.93 0.16
C6 1.59 -0.30 -0.13
O7 2.18 -0.56 -1.15
C8 1.50 -1.31 0.97
C9 0.13 -1.79 1.13
C10 -0.49 -2.75 0.36
C11 -1.83 -3.02 0.68
C12 -2.26 -2.15 1.59
S13 -1.01 -1.07 2.16
H14 -2.16 0.59 -2.10
H15 -1.25 0.07 -0.57
H16 -0.24 2.17 -2.67
H17 1.84 1.81 -1.46
H18 0.62 4.61 -0.99
H19 -0.30 3.46 0.93
H20 2.01 3.74 0.67
H21 1.81 -0.79 1.96
H22 2.16 -2.13 0.81
H23 0.03 -3.37 -0.39
H24 -2.48 -3.73 0.18
H25 -3.31 -2.09 1.98